**Bond strengths (computed, isolated molecules, 298.15 K, from a machine-learned potential, ±0.5 kcal/mol)**

**O=C(O)CC=CCO**

bond: radicals formed, bond dissociation enthalpy (kcal/mol)
- O-H: [O]C(=O)CC=CCO + [H] (hydrogen atom), 109.9
- C-O: O=[C]CC=CCO + [OH] (hydroxyl radical), 109.3
- C-H: O=C(O)CC=[C]CO + [H] (hydrogen atom), 107.8
- C-H: O=C(O)C[C]=CCO + [H] (hydrogen atom), 107.8
- O-H: [O]CC=CCC(=O)O + [H] (hydrogen atom), 105.8
- C-C: [CH]=CCC(=O)O + [CH2]O, 98.1
- C-C: [CH2]C(=O)O + [CH]=CCO, 97.2
- C-H: O=C(O)[CH]C=CCO + [H] (hydrogen atom), 81.6
- C-O: [CH2]C=CCC(=O)O + [OH] (hydroxyl radical), 79.6
- C-H: O=C(O)CC=C[CH]O + [H] (hydrogen atom), 78.2
- C-C: O=[C]O + [CH2]C=CCO, 77.9

**O=C(O)CC=CCc1ccccc1**

- C-H: O=C(O)CC=CCc1cc[c]cc1 + [H] (hydrogen atom), 112.9
- C-H: O=C(O)CC=CCc1[c]cccc1 + [H] (hydrogen atom), 112.5
- C-H: O=C(O)CC=CCc1c[c]ccc1 + [H] (hydrogen atom), 112.5
- C-H: O=C(O)C[C]=CCc1ccccc1 + [H] (hydrogen atom), 110.1
- O-H: [O]C(=O)CC=CCc1ccccc1 + [H] (hydrogen atom), 109.4
- C-O: O=[C]CC=CCc1ccccc1 + [OH] (hydroxyl radical), 109.2
- C-H: O=C(O)CC=[C]Cc1ccccc1 + [H] (hydrogen atom), 108.6
- C-C: [CH2]C(=O)O + [CH]=CCc1ccccc1, 97.6
- C-C: [CH]=CCC(=O)O + [CH2]c1ccccc1 (benzyl radical), 89.5
- C-C: [CH2]C=CCC(=O)O + [c]1ccccc1 (phenyl radical), 88.6
- C-H: O=C(O)CC=C[CH]c1ccccc1 + [H] (hydrogen atom), 82.2
- C-H: O=C(O)[CH]C=CCc1ccccc1 + [H] (hydrogen atom), 81.2
- C-C: O=[C]O + [CH2]C=CCc1ccccc1, 78.3